## Effects of one substituent, computed (isolated molecules, 298.15 K, machine-learned potential, ±2 kJ/mol)

### Bond dissociation enthalpy

| substituent | molecule | product | bond dissociation enthalpy (kJ/mol) |
| --- | --- | --- | --- |
| 4-cyanophenyl | N#Cc1ccc(C(O)CC(=O)CCN)cc1 | N#Cc1ccc([CH]O)cc1 + [CH2]C(=O)CCN | 294 |
| methylthio | CSC(O)CC(=O)CCN | CS[CH]O + [CH2]C(=O)CCN | 335 |
| cyclobutyl | NCCC(=O)CC(O)C1CCC1 | [CH2]C(=O)CCN + O[CH]C1CCC1 | 346 |
| benzyl | NCCC(=O)CC(O)Cc1ccccc1 | [CH2]C(=O)CCN + O[CH]Cc1ccccc1 | 347 |
| H | NCCC(=O)CCO | [CH2]C(=O)CCN + [CH2]O | 349 |
| trifluoromethoxy | NCCC(=O)CC(O)OC(F)(F)F | [CH2]C(=O)CCN + O[CH]OC(F)(F)F | 361 |

| substituent | molecule | product | bond dissociation enthalpy (kJ/mol) |
| --- | --- | --- | --- |
| benzyl | O=P(O)(O)c1cccc(CCc2ccccc2)c1 | O=P(O)(O)c1[c]c(CCc2ccccc2)ccc1 + [H] | 470 |
| H | Cc1cccc(P(=O)(O)O)c1 | Cc1[c]c(P(=O)(O)O)ccc1 + [H] | 473 |
| methoxy | COCc1cccc(P(=O)(O)O)c1 | COCc1[c]c(P(=O)(O)O)ccc1 + [H] | 474 |
| acetyl | CC(=O)Cc1cccc(P(=O)(O)O)c1 | CC(=O)Cc1[c]c(P(=O)(O)O)ccc1 + [H] | 474 |
| acetoxy | CC(=O)OCc1cccc(P(=O)(O)O)c1 | CC(=O)OCc1[c]c(P(=O)(O)O)ccc1 + [H] | 475 |
| methoxycarbonyl | COC(=O)Cc1cccc(P(=O)(O)O)c1 | COC(=O)Cc1[c]c(P(=O)(O)O)ccc1 + [H] | 475 |
| carboxy | O=C(O)Cc1cccc(P(=O)(O)O)c1 | O=C(O)Cc1[c]c(P(=O)(O)O)ccc1 + [H] | 476 |
| hydroxy | O=P(O)(O)c1cccc(CO)c1 | O=P(O)(O)c1[c]c(CO)ccc1 + [H] | 477 |

### Deprotonation enthalpy

| substituent | molecule | product | deprotonation enthalpy (kJ/mol) |
| --- | --- | --- | --- |
| nitro | COC(=O)C(C)C[N+](=O)[O-] | COC(=O)C(C)[CH-][N+](=O)[O-] | 1466 |
| formyl | COC(=O)C(C)CC=O | COC(=O)C(C)[CH-]C=O | 1499 |
| acetyl | COC(=O)C(C)CC(C)=O | COC(=O)C(C)[CH-]C(C)=O | 1505 |
| methylsulfonyl | COC(=O)C(C)CS(C)(=O)=O | COC(=O)C(C)[CH-]S(C)(=O)=O | 1517 |
| carboxy | COC(=O)C(C)CC(=O)O | COC(=O)C(C)[CH-]C(=O)O | 1519 |
| methoxycarbonyl | COC(=O)CC(C)C(=O)OC | COC(=O)[CH-]C(C)C(=O)OC | 1531 |
| cyano | COC(=O)C(C)CC#N | COC(=O)C(C)[CH-]C#N | 1540 |
| carbamoyl | COC(=O)C(C)CC(N)=O | COC(=O)C(C)[CH-]C(N)=O | 1544 |